**Deprotonation enthalpies (calculated, gas phase, 298.15 K, ±0.5 kcal/mol)**

CSc1nc2ccc([N+](=O)[O-])cc2[nH]1:

ion formed: atom; deprotonation enthalpy (kcal/mol)
CSc1nc2ccc([N+](=O)[O-])cc2[n-]1: N; 324.0

CSc1nc2ccccc2[nH]1:

CSc1nc2ccccc2[n-]1: N; 337.3

Cc1ccc2nc(C#N)[nH]c2c1:

Cc1ccc2nc(C#N)[n-]c2c1: N; 325.5

Cc1ccc2nc(C(=O)O)[nH]c2c1:

Cc1ccc2nc(C(=O)O)[n-]c2c1: N; 330.6
Cc1ccc2nc(C(=O)[O-])[nH]c2c1: O; 334.2

Cc1ccc2nc(C(N)=O)[nH]c2c1:

Cc1ccc2nc(C(N)=O)[n-]c2c1: N; 338.9
Cc1ccc2nc(C([NH-])=O)[nH]c2c1: N; 352.9

Cc1ccc2nc(C=O)[nH]c2c1:

Cc1ccc2nc(C=O)[n-]c2c1: N; 335.6

Cc1ccc2nc(CN)[nH]c2c1:

Cc1ccc2nc(CN)[n-]c2c1: N; 341.0

Cc1ccc2nc(Cc3ccccc3)[nH]c2c1:

Cc1ccc2nc(Cc3ccccc3)[n-]c2c1: N; 340.3

Cc1ccc2nc(F)[nH]c2c1:

Cc1ccc2nc(F)[n-]c2c1: N; 332.4

Cc1ccc2nc(N(C)C)[nH]c2c1:

Cc1ccc2nc(N(C)C)[n-]c2c1: N; 340.4

Cc1ccc2nc(N)[nH]c2c1:

Cc1ccc2nc(N)[n-]c2c1: N; 340.9
Cc1ccc2nc([NH-])[nH]c2c1: N; 350.5

Cc1ccc2nc(S)[nH]c2c1:

Cc1ccc2nc([S-])[nH]c2c1: S; 327.7
Cc1ccc2nc(S)[n-]c2c1: N; 335.5